Computed bond dissociation enthalpies of COC1CCC1(S)NO (isolated molecules, 298.15 K, machine-learned potential, ±2 kJ/mol)

bond: radicals formed, bond dissociation enthalpy (kJ/mol)
- N-O: COC1CCC1([NH])S + [OH], 259
- C-N: COC1CC[C]1S + [NH]O, 287
- C-S: COC1CC[C]1NO + [SH], 309
- O-H: COC1CCC1(S)N[O] + [H], 310
- C-O: [CH3] + [O]C1CCC1(S)NO, 336
- N-H: COC1CCC1(S)[N]O + [H], 342
- S-H: COC1CCC1([S])NO + [H], 367
- C-O: C[O] + ONC1(S)[CH]CC1, 375
- C-H: CO[C]1CCC1(S)NO + [H], 396
- C-H: [CH2]OC1CCC1(S)NO + [H], 402
- C-H: COC1C[CH]C1(S)NO + [H], 422
- C-H: COC1[CH]CC1(S)NO + [H], 424